Calculated conformers (isolated molecules, atoms numbered as in the SMILES, hydrogens last, from a machine-learned potential, ±0.1 kcal/mol):

COC1(O[C@@H]2CNC[C@@H](C(C)C)C2)CCCC1

conformer,shape,relative energy (kcal/mol)
1,C1-O2-C3-O4 -68°; O2-C3-O4-C5 -80°; C3-O4-C5-C6 -169°; C8-C9-C10-C11 -67°; O4 on C5 axial; C10 on C9 equatorial,0.00
2,C1-O2-C3-O4 -66°; O2-C3-O4-C5 -60°; C3-O4-C5-C6 -108°; C8-C9-C10-C11 -71°; O4 on C5 equatorial; C10 on C9 axial,0.02
3,C1-O2-C3-O4 -169°; O2-C3-O4-C5 61°; C3-O4-C5-C6 -125°; C8-C9-C10-C11 69°; O4 on C5 axial; C10 on C9 equatorial,1.89
4,C1-O2-C3-O4 -169°; O2-C3-O4-C5 59°; C3-O4-C5-C6 -119°; C8-C9-C10-C11 68°; O4 on C5 axial; C10 on C9 equatorial,1.93
5,C1-O2-C3-O4 68°; O2-C3-O4-C5 63°; C3-O4-C5-C6 -108°; C8-C9-C10-C11 -157°; O4 on C5 equatorial; C10 on C9 axial,3.03

COC1(O[C@@H]2CNC[C@H](C(C)C)C2)CCCC1

conformer,shape,relative energy (kcal/mol)
1,C1-O2-C3-O4 66°; O2-C3-O4-C5 60°; C3-O4-C5-C6 -133°; C8-C9-C10-C11 -179°; O4 on C5 equatorial; C10 on C9 equatorial,0.00
2,C1-O2-C3-O4 66°; O2-C3-O4-C5 62°; C3-O4-C5-C6 -130°; C8-C9-C10-C11 -58°; O4 on C5 equatorial; C10 on C9 equatorial,0.41
3,C1-O2-C3-O4 67°; O2-C3-O4-C5 63°; C3-O4-C5-C6 -105°; C8-C9-C10-C11 -55°; O4 on C5 equatorial; C10 on C9 equatorial,0.43
4,C1-O2-C3-O4 -62°; O2-C3-O4-C5 -75°; C3-O4-C5-C6 -166°; C8-C9-C10-C11 57°; O4 on C5 equatorial; C10 on C9 equatorial,0.69
5,C1-O2-C3-O4 -62°; O2-C3-O4-C5 -75°; C3-O4-C5-C6 -166°; C8-C9-C10-C11 166°; O4 on C5 equatorial; C10 on C9 equatorial,0.86

CN(c1cnccn1)[C@@H]1CCc2conc2OC1

conformer,shape,relative energy (kcal/mol)
1,C1-N2-C3-C4 14°; C1-N2-C9-C10 73°,0.00
2,C1-N2-C3-C4 16°; C1-N2-C9-C10 65°,0.96
3,C1-N2-C3-C4 -9°; C1-N2-C9-C10 -91°,1.43
4,C1-N2-C3-C4 -168°; C1-N2-C9-C10 76°,2.03

CCCC(=N)[S@@](C)=O

conformer,shape,relative energy (kcal/mol)
1,C1-C2-C3-C4 -69°; C2-C3-C4-N5 -25°; C3-C4-S6-C7 67°; hydrogen bond N5-H···O8 2.09 Å,0.00
2,C1-C2-C3-C4 67°; C2-C3-C4-N5 34°; C3-C4-S6-C7 76°; hydrogen bond N5-H···O8 2.09 Å,0.14
3,C1-C2-C3-C4 -180°; C2-C3-C4-N5 -81°; C3-C4-S6-C7 77°; hydrogen bond N5-H···O8 2.10 Å,0.45
4,C1-C2-C3-C4 68°; C2-C3-C4-N5 -96°; C3-C4-S6-C7 77°; hydrogen bond N5-H···O8 2.08 Å,0.58
5,C1-C2-C3-C4 -70°; C2-C3-C4-N5 71°; C3-C4-S6-C7 70°; hydrogen bond N5-H···O8 2.09 Å,1.07

O=[N+]([O-])c1ccc(/C(CO)=N\O)cc1

conformer,shape,relative energy (kcal/mol)
1,O1-N2-C4-C5 0°; C6-C7-C8-C9 -126°; C7-C8-C9-O10 -177°; C8-C9-O10-H19 -5°; C8-N11-O12-H20 177°; hydrogen bond O10-H···N11 2.03 Å,0.00
2,O1-N2-C4-C5 1°; C6-C7-C8-C9 33°; C7-C8-C9-O10 -79°; C8-C9-O10-H19 -64°; C8-N11-O12-H20 178°,0.02
3,O1-N2-C4-C5 -179°; C6-C7-C8-C9 134°; C7-C8-C9-O10 -57°; C8-C9-O10-H19 -66°; C8-N11-O12-H20 -176°,0.96
4,O1-N2-C4-C5 178°; C6-C7-C8-C9 141°; C7-C8-C9-O10 -53°; C8-C9-O10-H19 -67°; C8-N11-O12-H20 -176°,0.97

N[C@@H](Cl)O[C@@H](C(F)F)[C@@H](N)c1nnno1

conformer,shape,relative energy (kcal/mol)
1,H16-N1-C2-Cl3 73°; N1-C2-O4-C5 69°; C2-O4-C5-C6 105°; O4-C5-C6-F7 -66°; O4-C5-C9-N10 -55°,0.00
2,H16-N1-C2-Cl3 73°; N1-C2-O4-C5 69°; C2-O4-C5-C6 106°; O4-C5-C6-F7 175°; O4-C5-C9-N10 -51°,2.00
3,H16-N1-C2-Cl3 -64°; N1-C2-O4-C5 171°; C2-O4-C5-C6 131°; O4-C5-C6-F7 69°; O4-C5-C9-N10 64°,3.35
4,H16-N1-C2-Cl3 58°; N1-C2-O4-C5 162°; C2-O4-C5-C6 140°; O4-C5-C6-F7 166°; O4-C5-C9-N10 43°,3.95
5,H16-N1-C2-Cl3 73°; N1-C2-O4-C5 68°; C2-O4-C5-C6 96°; O4-C5-C6-F7 -59°; O4-C5-C9-N10 60°,3.97